Computed vibrations (gas phase, harmonic)

**O=C(C1CCNCC1)[C@@]12CCC[C@@H]1SNC2, C12H20N2OS**

Harmonic vibrations (cm^-1): 34, 51, 75, 95, 143, 181, 194, 209, 221, 255, 263, 332, 344, 374, 392, 438, 461, 471, 520, 552, 562, 619, 649, 708, 715, 754, 794, 804, 829, 840, 864, 873, 897, 910, 939, 940, 960, 966, 999, 1018, 1021, 1046, 1065, 1072, 1080, 1098, 1125, 1140, 1150, 1175, 1179, 1184, 1193, 1232, 1234, 1254, 1266, 1276, 1285, 1304, 1309, 1323, 1330, 1338, 1339, 1355, 1359, 1368, 1377, 1401, 1419, 1431, 1480, 1486, 1488, 1490, 1493, 1498, 1505, 1512, 1514, 1732, 2934, 2939, 3020, 3027, 3045, 3047, 3050, 3053, 3055, 3087, 3088, 3095, 3105, 3108, 3110, 3114, 3127, 3136, 3480, 3540
Zero-point energy: 199.2 kcal/mol
Entropy at 298.15 K (vibrations below 60 cm^-1 counted as 60): 500.5 J/(mol K)
Rotational constants (GHz): 1.021, 0.284, 0.273

**O=C(C1CCNCC1)[C@@H]1CN[C@@H]2CCNC[C@@H]2C1, C14H25N3O**

Harmonic vibrations (cm^-1): 16, 37, 45, 86, 122, 140, 149, 189, 206, 217, 246, 280, 301, 319, 324, 359, 371, 401, 444, 467, 476, 503, 536, 553, 622, 642, 696, 708, 767, 771, 809, 816, 821, 831, 847, 887, 893, 913, 917, 943, 952, 973, 981, 987, 1005, 1022, 1036, 1058, 1065, 1072, 1101, 1109, 1119, 1133, 1149, 1151, 1164, 1171, 1183, 1196, 1212, 1231, 1257, 1259, 1274, 1290, 1296, 1305, 1322, 1322, 1330, 1335, 1349, 1357, 1361, 1365, 1366, 1374, 1386, 1392, 1399, 1402, 1407, 1415, 1425, 1476, 1477, 1486, 1490, 1494, 1494, 1497, 1500, 1500, 1502, 1508, 1532, 1763, 2982, 2999, 3001, 3008, 3019, 3020, 3022, 3025, 3028, 3030, 3033, 3039, 3040, 3044, 3070, 3075, 3083, 3085, 3086, 3089, 3090, 3094, 3500, 3505, 3549
Zero-point energy: 245.8 kcal/mol
Entropy at 298.15 K (vibrations below 60 cm^-1 counted as 60): 536.0 J/(mol K)
Rotational constants (GHz): 1.216, 0.174, 0.169

**O=C(C1CCNCC1)[C@@H]1CN[C@H]2CCNC[C@@H]2C1, C14H25N3O**

Harmonic vibrations (cm^-1): 22, 42, 48, 94, 120, 148, 171, 181, 208, 251, 254, 303, 322, 328, 349, 367, 375, 416, 434, 460, 470, 508, 518, 532, 557, 593, 679, 746, 763, 800, 804, 829, 837, 862, 882, 886, 902, 908, 929, 932, 937, 979, 1004, 1020, 1027, 1036, 1066, 1070, 1087, 1103, 1114, 1124, 1134, 1143, 1161, 1165, 1178, 1182, 1184, 1198, 1208, 1221, 1230, 1252, 1266, 1272, 1302, 1305, 1317, 1328, 1332, 1334, 1340, 1342, 1357, 1358, 1369, 1372, 1384, 1394, 1400, 1402, 1406, 1429, 1431, 1477, 1483, 1487, 1488, 1490, 1492, 1494, 1499, 1505, 1506, 1514, 1514, 1748, 2925, 2936, 2940, 2940, 2981, 3003, 3022, 3031, 3032, 3037, 3038, 3041, 3045, 3068, 3073, 3085, 3086, 3087, 3089, 3091, 3093, 3093, 3487, 3538, 3540
Zero-point energy: 246.0 kcal/mol
Entropy at 298.15 K (vibrations below 60 cm^-1 counted as 60): 531.8 J/(mol K)
Rotational constants (GHz): 0.945, 0.186, 0.181

**O=C([C@@H]1CCO[C@@H](/C=C\c2[nH]cc3ccccc23)C1)n1cccc1, C20H20N2O2**

Harmonic vibrations (cm^-1): 20, 37, 48, 71, 82, 102, 109, 138, 147, 156, 190, 210, 224, 264, 292, 296, 332, 368, 414, 430, 440, 465, 494, 526, 531, 549, 562, 573, 587, 605, 612, 644, 665, 695, 702, 713, 731, 746, 758, 759, 774, 786, 794, 815, 839, 850, 876, 878, 880, 904, 908, 910, 942, 960, 964, 975, 983, 1012, 1021, 1025, 1048, 1069, 1080, 1096, 1099, 1106, 1121, 1140, 1142, 1157, 1161, 1180, 1222, 1230, 1252, 1257, 1265, 1288, 1290, 1307, 1322, 1338, 1356, 1360, 1379, 1381, 1387, 1398, 1408, 1415, 1431, 1433, 1456, 1471, 1477, 1488, 1490, 1508, 1515, 1533, 1569, 1588, 1592, 1668, 1686, 1742, 2982, 3018, 3046, 3050, 3060, 3102, 3103, 3110, 3163, 3174, 3180, 3186, 3192, 3202, 3253, 3264, 3267, 3291, 3296, 3549
Zero-point energy: 228.4 kcal/mol
Entropy at 298.15 K (vibrations below 60 cm^-1 counted as 60): 597.1 J/(mol K)
Rotational constants (GHz): 0.466, 0.124, 0.101

**O=C([C@@H]1CCO[C@H](/C=C/c2[nH]cc3ccccc23)C1)n1cccc1, C20H20N2O2**

Harmonic vibrations (cm^-1): 12, 24, 28, 55, 66, 72, 93, 128, 144, 170, 178, 198, 207, 220, 254, 283, 297, 335, 366, 381, 431, 469, 470, 494, 541, 549, 560, 567, 583, 591, 604, 614, 640, 664, 693, 702, 721, 756, 757, 759, 766, 799, 818, 820, 829, 849, 874, 878, 891, 904, 905, 915, 960, 961, 982, 982, 984, 991, 1009, 1032, 1049, 1066, 1074, 1093, 1106, 1113, 1124, 1132, 1159, 1160, 1175, 1178, 1205, 1248, 1254, 1262, 1282, 1286, 1300, 1303, 1314, 1326, 1338, 1351, 1366, 1373, 1377, 1387, 1397, 1414, 1417, 1421, 1451, 1454, 1478, 1489, 1493, 1507, 1513, 1525, 1568, 1584, 1586, 1673, 1706, 1774, 2922, 2976, 3038, 3046, 3053, 3097, 3111, 3112, 3136, 3176, 3182, 3192, 3194, 3204, 3251, 3263, 3270, 3290, 3295, 3669
Zero-point energy: 227.5 kcal/mol
Entropy at 298.15 K (vibrations below 60 cm^-1 counted as 60): 614.0 J/(mol K)
Rotational constants (GHz): 0.877, 0.073, 0.070

**O=C([C@@H]1CCO[C@H](/C=C\c2[nH]cc3ccccc23)C1)n1cccc1, C20H20N2O2**

Harmonic vibrations (cm^-1): 20, 24, 46, 74, 79, 103, 115, 129, 150, 159, 187, 221, 236, 254, 280, 308, 331, 368, 396, 430, 448, 476, 484, 524, 534, 560, 562, 576, 603, 614, 634, 669, 685, 690, 704, 712, 725, 750, 758, 765, 774, 789, 810, 838, 851, 862, 874, 878, 880, 889, 906, 907, 938, 947, 960, 975, 984, 1009, 1013, 1021, 1048, 1054, 1067, 1083, 1092, 1098, 1111, 1132, 1141, 1160, 1161, 1184, 1221, 1229, 1258, 1264, 1266, 1286, 1289, 1314, 1325, 1347, 1360, 1364, 1374, 1379, 1388, 1390, 1402, 1405, 1425, 1438, 1450, 1470, 1473, 1488, 1491, 1511, 1516, 1533, 1565, 1586, 1586, 1655, 1677, 1769, 3037, 3041, 3052, 3058, 3060, 3106, 3110, 3122, 3156, 3174, 3179, 3180, 3192, 3203, 3251, 3263, 3265, 3288, 3293, 3466
Zero-point energy: 228.5 kcal/mol
Entropy at 298.15 K (vibrations below 60 cm^-1 counted as 60): 595.8 J/(mol K)
Rotational constants (GHz): 0.521, 0.114, 0.101